Computed enthalpies of isomers (isolated molecules, 298.15 K, ±0.011 eV):

C10H10BrNS:

isomer: relative enthalpy (eV)
- C=C[C@H](Br)S/C=C/c1ccncc1: 0.000
- C=C[C@H](Br)S/C=C\c1ccncc1: 0.036

C10H16ClFO4:

- O=C(O)OCC[C@H](F)O[C@@H]1CCCC[C@@H]1Cl: 0.000
- O=C(O)OCC[C@H](F)O[C@H]1CCCC[C@H]1Cl: 0.035
- O=C(O)OCC[C@H](F)O[C@@H]1CCCC[C@H]1Cl: 0.087
- O=C(O)OCC[C@H](F)O[C@H]1CCCC[C@@H]1Cl: 0.092